Conformers (computed, gas phase, atoms numbered as in the SMILES, hydrogens last, ±0.1 kcal/mol)

**CC(C)(C)[C@H](Br)CCc1ccncc1**

conformer	shape	ΔE (kcal/mol)
1	C1-C2-C5-Br6 -172°; C2-C5-C7-C8 -168°; C5-C7-C8-C9 59°; C7-C8-C9-C10 -104°	0.00
2	C1-C2-C5-Br6 -56°; C2-C5-C7-C8 -168°; C5-C7-C8-C9 179°; C7-C8-C9-C10 87°	1.02
3	C1-C2-C5-Br6 -173°; C2-C5-C7-C8 -169°; C5-C7-C8-C9 174°; C7-C8-C9-C10 15°	2.12
4	C1-C2-C5-Br6 52°; C2-C5-C7-C8 61°; C5-C7-C8-C9 168°; C7-C8-C9-C10 95°	3.10
5	C1-C2-C5-Br6 -180°; C2-C5-C7-C8 -97°; C5-C7-C8-C9 -60°; C7-C8-C9-C10 -62°	3.80

**CC(C)(C)CC[C@H](Br)[C@@H]1CO1**

conformer	shape	ΔE (kcal/mol)
1	C1-C2-C5-C6 -179°; C2-C5-C6-C7 -177°; C5-C6-C7-Br8 -70°; C6-C7-C9-C10 24°	0.00
2	C1-C2-C5-C6 -62°; C2-C5-C6-C7 175°; C5-C6-C7-Br8 -174°; C6-C7-C9-C10 -96°	0.51
3	C1-C2-C5-C6 64°; C2-C5-C6-C7 -176°; C5-C6-C7-Br8 68°; C6-C7-C9-C10 -87°	0.98
4	C1-C2-C5-C6 -179°; C2-C5-C6-C7 -176°; C5-C6-C7-Br8 -158°; C6-C7-C9-C10 45°	1.20
5	C1-C2-C5-C6 178°; C2-C5-C6-C7 -180°; C5-C6-C7-Br8 -66°; C6-C7-C9-C10 141°	1.38

**CC(C)(C)CC[C@H](Br)Cc1ccccc1**

conformer	shape	ΔE (kcal/mol)
1	C1-C2-C5-C6 -62°; C2-C5-C6-C7 -178°; C5-C6-C7-Br8 -67°; C6-C7-C9-C10 -65°; C7-C9-C10-C11 -72°	0.00
2	C1-C2-C5-C6 -179°; C2-C5-C6-C7 -178°; C5-C6-C7-Br8 65°; C6-C7-C9-C10 -60°; C7-C9-C10-C11 -70°	0.23
3	C1-C2-C5-C6 -62°; C2-C5-C6-C7 -177°; C5-C6-C7-Br8 -65°; C6-C7-C9-C10 -172°; C7-C9-C10-C11 74°	0.75
4	C1-C2-C5-C6 58°; C2-C5-C6-C7 179°; C5-C6-C7-Br8 -67°; C6-C7-C9-C10 54°; C7-C9-C10-C11 -90°	0.91
5	C1-C2-C5-C6 55°; C2-C5-C6-C7 -94°; C5-C6-C7-Br8 -69°; C6-C7-C9-C10 -66°; C7-C9-C10-C11 -73°	1.04